## Enthalpies of isomers of C7H9ClO2, calculated (isolated molecules, 298.15 K, ±0.8 kJ/mol)

isomer	enthalpy above the lowest of these (kJ/mol)
CC(=O)CC(=O)/C=C/CCl	0
CC(=O)CC(=O)/C=C\CCl	8